**Conformers, calculated (gas phase, atoms numbered as in the SMILES, hydrogens last, from a machine-learned potential, ±0.4 kJ/mol)**

CC(C)(C)C#CCS(C)(=O)=O:

{"conformer": "1", "shape": "C6-C7-S8-C9 56°", "energy_above_the_lowest_kj_per_mol": 0.00}
{"conformer": "2", "shape": "C6-C7-S8-C9 -180°", "energy_above_the_lowest_kj_per_mol": 8.77}

CC(C)(C)CC#CC1CC1:

{"conformer": "1", "shape": "C1-C2-C5-C6 61°", "energy_above_the_lowest_kj_per_mol": 0.00}
{"conformer": "2", "shape": "C1-C2-C5-C6 61°", "energy_above_the_lowest_kj_per_mol": 0.36}

CC(C)(C)CC#CCO:

{"conformer": "1", "shape": "C1-C2-C5-C6 -61°; C7-C8-O9-H23 -48°", "energy_above_the_lowest_kj_per_mol": 0.00}
{"conformer": "2", "shape": "C1-C2-C5-C6 60°; C7-C8-O9-H23 -47°", "energy_above_the_lowest_kj_per_mol": 0.62}
{"conformer": "3", "shape": "C1-C2-C5-C6 180°; C7-C8-O9-H23 -179°", "energy_above_the_lowest_kj_per_mol": 6.68}
{"conformer": "4", "shape": "C1-C2-C5-C6 -61°; C7-C8-O9-H23 -179°", "energy_above_the_lowest_kj_per_mol": 7.78}

CC(C)C#CCC(F)(F)F:

{"conformer": "1", "shape": "C5-C6-C7-F8 60°", "energy_above_the_lowest_kj_per_mol": 0.00}
{"conformer": "2", "shape": "C5-C6-C7-F8 -61°", "energy_above_the_lowest_kj_per_mol": 0.05}

CC(C)C#CCCN:

{"conformer": "1", "shape": "C5-C6-C7-N8 -59°; C6-C7-N8-H20 55°", "energy_above_the_lowest_kj_per_mol": 0.00}
{"conformer": "2", "shape": "C5-C6-C7-N8 -59°; C6-C7-N8-H20 55°", "energy_above_the_lowest_kj_per_mol": 0.08}
{"conformer": "3", "shape": "C5-C6-C7-N8 63°; C6-C7-N8-H20 -61°", "energy_above_the_lowest_kj_per_mol": 0.72}
{"conformer": "4", "shape": "C5-C6-C7-N8 180°; C6-C7-N8-H20 59°", "energy_above_the_lowest_kj_per_mol": 3.38}
{"conformer": "5", "shape": "C5-C6-C7-N8 180°; C6-C7-N8-H20 59°", "energy_above_the_lowest_kj_per_mol": 3.40}

CC(C)C#CCO:

{"conformer": "1", "shape": "C5-C6-O7-H17 46°", "energy_above_the_lowest_kj_per_mol": 0.00}
{"conformer": "2", "shape": "C5-C6-O7-H17 -179°", "energy_above_the_lowest_kj_per_mol": 6.80}